Tautomeric equilibria (computed, isolated molecules, 298.15 K, machine-learned potential, ±0.03 eV):

tautomer A: tautomer B; ΔH (A to B) (eV); ΔG (A to B) (eV); B at equilibrium (%)
COC(=O)C1C=c2cccc(OC)c2=N1: COC(=O)c1cc2cccc(OC)c2[nH]1; -1.551; -1.546; >99
COC(O)=C1C=c2cccc(OC)c2=N1: COC(=O)c1cc2cccc(OC)c2[nH]1; -1.445; -1.463; >99